# Isomers of C10H15N3O3S (computed, isolated molecules, 298.15 K, ±3 kJ/mol)

isomer	relative enthalpy (kJ/mol)
CN(CN)c1nc2c(s1)C[C@@](O)(C(=O)O)CC2	0.0
NS(=O)(=O)c1cnc(OC2CCCCC2)nc1	70.9
COc1c(S)nnc(C)c1O[C@@H](C)NC(C)=O	167.6
CS(=O)(=O)[C@@H]1C[C@@H]2NCc3c(ncn3CO)[C@@H]21	177.9
CCO[C@@H]1OCC[C@@H]1SCc1cnc(O)nn1	208.4